Bonds broken and formed, computed (isolated molecules, 298.15 K, bond dissociation enthalpies in kcal/mol, machine-learned potential, ±0.5 kcal/mol)

CC#CC1CC1=O + chloromethane, CCl -> methane, C + O=C1CC1C#CCCl; broken H-C in CC#CC1CC1=O 90.2, C-Cl in chloromethane, CCl 83.6; formed H-C in methane, C 104.7, C-Cl in O=C1CC1C#CCCl 69.1; ΔH 173.8 - 173.8 = 0.0 kcal/mol

CC(=O)CC1CC1=O + hydrogen fluoride, F -> O=C1CC1CF + acetaldehyde, CC=O; broken C-C in CC(=O)CC1CC1=O 80.1, F-H in hydrogen fluoride, F 136.3; formed C-F in O=C1CC1CF 109.0, C-H in acetaldehyde, CC=O 89.1; ΔH 216.4 - 198.1 = 18.3 kcal/mol

CC(C)C1CC1=O + hydrogen sulfide, S -> methanethiol, CS + CCC1CC1=O; broken C-C in CC(C)C1CC1=O 86.4, S-H in hydrogen sulfide, S 90.9; formed C-S in methanethiol, CS 74.4, C-H in CCC1CC1=O 96.3; ΔH 177.3 - 170.7 = 6.6 kcal/mol

NC(=O)C1CC1=O + hydrogen, [H][H] -> ammonia, N + O=CC1CC1=O; broken N-C in NC(=O)C1CC1=O 99.3, H-H in hydrogen, [H][H] 104.1; formed N-H in ammonia, N 107.2, C-H in O=CC1CC1=O 90.0; ΔH 203.4 - 197.2 = 6.2 kcal/mol